**Geometry (calculated, isolated molecules, Å, at the energy minimum)**

C[C@H](c1ccccc1)[C@@H]1Cc2nccnc2O1, C14H14N2O

Rotational constants (GHz): 0.681, 0.478, 0.375

31
C[C@H](c1ccccc1)[C@@H]1Cc2nccnc2O1 C14H14N2O
C -0.911 1.554 2.513
C -0.828 1.472 0.991
C -1.297 0.141 0.450
C -2.241 0.098 -0.577
C -2.665 -1.114 -1.112
C -2.146 -2.307 -0.625
C -1.209 -2.279 0.403
C -0.791 -1.067 0.939
C 0.581 1.829 0.510
C 0.764 1.758 -1.022
C 1.594 0.523 -1.170
N 1.935 -0.120 -2.262
C 2.714 -1.205 -2.048
C 3.118 -1.591 -0.784
N 2.765 -0.931 0.341
C 2.007 0.108 0.103
O 1.539 0.894 1.092
H -0.233 0.840 2.977
H -0.635 2.550 2.858
H -1.923 1.338 2.851
H -1.477 2.245 0.566
H -2.653 1.024 -0.957
H -3.399 -1.124 -1.906
H -2.472 -3.251 -1.038
H -0.801 -3.202 0.789
H -0.057 -1.062 1.733
H 0.851 2.806 0.906
H 1.294 2.629 -1.405
H -0.188 1.675 -1.544
H 3.016 -1.768 -2.919
H 3.746 -2.461 -0.653

CSC/C=C/OC(C)=O, C6H10O2S

Rotational constants (GHz): 3.533, 0.504, 0.481

19
CSC/C=C/OC(C)=O C6H10O2S
C 1.153 -2.320 1.701
S 2.258 -1.065 2.365
C 2.303 0.057 0.938
C 0.994 0.721 0.689
C 0.265 0.456 -0.389
O -0.949 1.091 -0.567
C -1.685 0.722 -1.651
C -2.940 1.535 -1.722
O -1.350 -0.132 -2.424
H 0.190 -1.889 1.437
H 1.011 -3.062 2.483
H 1.596 -2.800 0.830
H 2.635 -0.500 0.061
H 3.074 0.787 1.183
H 0.619 1.409 1.436
H 0.545 -0.228 -1.176
H -3.530 1.212 -2.572
H -2.684 2.587 -1.820
H -3.506 1.417 -0.801

CSC/C=C\OC(C)=O, C6H10O2S

Rotational constants (GHz): 2.793, 0.641, 0.585

19
CSC/C=C\OC(C)=O C6H10O2S
C -1.515 -0.432 -1.978
S -0.070 -0.576 -3.040
C 1.218 -0.167 -1.828
C 1.314 -1.187 -0.747
C 0.912 -1.006 0.508
O 0.386 0.214 0.895
C -0.016 0.332 2.192
C -0.567 1.702 2.434
O 0.068 -0.551 2.998
H -1.450 -1.128 -1.143
H -1.619 0.585 -1.605
H -2.380 -0.683 -2.586
H 1.023 0.824 -1.424
H 2.140 -0.127 -2.406
H 1.698 -2.164 -1.003
H 0.961 -1.749 1.287
H 0.184 2.449 2.189
H -0.864 1.792 3.473
H -1.423 1.869 1.784

O=S(=O)(c1cccc2ccnnc12)c1cnnc2ccnnc12, C14H8N6O2S

Rotational constants (GHz): 0.376, 0.226, 0.213

31
O=S(=O)(c1cccc2ccnnc12)c1cnnc2ccnnc12 C14H8N6O2S
O 2.711 1.824 -0.302
S 1.467 1.524 -0.937
O 1.160 2.079 -2.219
C 1.305 -0.232 -1.073
C 1.298 -0.770 -2.329
C 1.274 -2.177 -2.497
C 1.238 -3.010 -1.413
C 1.215 -2.467 -0.102
C 1.145 -3.227 1.074
C 1.104 -2.555 2.268
N 1.118 -1.201 2.373
N 1.194 -0.473 1.297
C 1.251 -1.067 0.076
C 0.187 2.048 0.179
C 0.509 2.918 1.183
N -0.412 3.464 2.033
N -1.664 3.152 1.932
C -2.053 2.267 0.962
C -3.403 1.905 0.854
C -3.723 1.010 -0.132
N -2.813 0.465 -0.989
N -1.560 0.794 -0.911
C -1.167 1.686 0.044
H 1.304 -0.112 -3.185
H 1.277 -2.586 -3.497
H 1.215 -4.084 -1.537
H 1.117 -4.308 1.038
H 1.044 -3.073 3.214
H 1.532 3.214 1.358
H -4.136 2.321 1.530
H -4.735 0.670 -0.290

CC(C)(C)[C@H]1C=C(c2cccs2)C1, C12H16S

Rotational constants (GHz): 1.965, 0.326, 0.303

29
CC(C)(C)[C@H]1C=C(c2cccs2)C1 C12H16S
C -1.021 -1.973 2.261
C -0.981 -1.732 0.754
C -1.103 -3.068 0.022
C -2.145 -0.833 0.345
C 0.371 -1.112 0.390
C 0.561 -0.541 -1.002
C 0.862 0.695 -0.560
C 1.234 1.949 -1.168
C 1.534 3.125 -0.526
C 1.864 4.177 -1.419
C 1.809 3.785 -2.726
S 1.358 2.140 -2.878
C 0.703 0.331 0.903
H -0.947 -1.033 2.810
H -0.196 -2.615 2.575
H -1.955 -2.458 2.549
H -2.047 -3.556 0.266
H -0.291 -3.741 0.304
H -1.068 -2.927 -1.059
H -2.107 0.133 0.848
H -3.092 -1.307 0.609
H -2.145 -0.653 -0.730
H 1.157 -1.823 0.666
H 0.498 -0.976 -1.991
H 1.516 3.219 0.550
H 2.130 5.176 -1.108
H 2.008 4.373 -3.606
H 1.609 0.407 1.505
H -0.114 0.836 1.418

CC(C)[C@H]1CC[C@@H]1c1ccc(C(F)(F)F)cc1, C14H17F3

Rotational constants (GHz): 1.059, 0.199, 0.188

34
CC(C)[C@H]1CC[C@@H]1c1ccc(C(F)(F)F)cc1 C14H17F3
C 1.261 1.580 1.606
C 2.332 0.673 1.013
C 3.580 1.466 0.644
C 1.802 -0.074 -0.194
C 2.657 -1.191 -0.832
C 1.354 -1.977 -1.087
C 0.673 -1.122 0.011
C -0.762 -0.728 -0.138
C -1.209 -0.046 -1.273
C -2.539 0.321 -1.409
C -3.449 0.004 -0.405
C -4.875 0.444 -0.543
F -5.029 1.738 -0.220
F -5.319 0.309 -1.799
F -5.698 -0.253 0.248
C -3.028 -0.675 0.730
C -1.691 -1.037 0.855
H 1.630 2.096 2.492
H 0.370 1.018 1.886
H 0.959 2.337 0.878
H 2.609 -0.076 1.764
H 3.992 1.977 1.513
H 3.341 2.222 -0.107
H 4.355 0.817 0.233
H 1.495 0.642 -0.964
H 3.277 -0.938 -1.689
H 3.273 -1.680 -0.076
H 0.937 -1.746 -2.066
H 1.361 -3.056 -0.947
H 0.819 -1.600 0.984
H -0.510 0.202 -2.061
H -2.873 0.845 -2.293
H -3.736 -0.924 1.506
H -1.364 -1.567 1.739